# Isomers of C10H18O, computed (isolated molecules, 298.15 K, machine-learned potential, ±0.2 kcal/mol)

{"isomer": "C1CC[C@H]2CCCO[C@@H]2CC1", "relative_enthalpy_kcal_per_mol": 0.0}
{"isomer": "C1CC[C@H]2CCCO[C@H]2CC1", "relative_enthalpy_kcal_per_mol": 0.6}